Calculated positions (nm) and forces (kJ/mol/nm, ±9), distorted molecules. Atoms in the order of the SMILES, hydrogens last

CO/C=C/C=N\CC#N

Energy above the relaxed shape: 817.9 kJ/mol

atom,x (nm),y (nm),z (nm),Fx (kJ/mol/nm),Fy (kJ/mol/nm),Fz (kJ/mol/nm)
C1,-0.0677,0.1127,0.2424,983,10076,-4930
O2,-0.1740,0.1614,0.1442,2177,-4584,-3096
C3,-0.1507,0.0848,0.0201,649,759,-910
C4,-0.0243,0.0243,-0.0372,-2983,5409,12807
C5,-0.0380,-0.0244,-0.1544,-8696,-152,-4257
N6,0.0315,-0.0985,-0.2156,6613,-3987,-4345
C7,0.1718,-0.1150,-0.1470,579,7653,-12071
C8,0.1556,-0.1880,-0.0523,-2205,-13587,21309
N9,0.1425,-0.2540,0.0609,868,4832,-8692
H10,-0.0996,0.1801,0.3090,-746,587,4226
H11,0.0363,0.1848,0.2045,-2350,-2109,816
H12,-0.0367,0.0241,0.2305,1225,-6703,282
H13,-0.2472,0.0816,-0.0471,1965,381,1377
H14,0.0500,-0.0027,0.0526,-1057,769,-2812
H15,-0.1582,-0.0252,-0.2026,3052,596,1174
H16,0.2355,-0.1621,-0.2156,475,-1391,-1717
H17,0.2399,-0.0322,-0.1408,-549,1452,840

C#CN1CCN([N+](=O)[O-])CC1

Energy above the relaxed shape: 34.3 kJ/mol

atom,x (nm),y (nm),z (nm),Fx (kJ/mol/nm),Fy (kJ/mol/nm),Fz (kJ/mol/nm)
C1,-0.0275,0.3735,-0.0870,519,-2795,724
C2,-0.0055,0.2553,-0.0592,-331,1426,-569
N3,0.0197,0.1221,-0.0322,-567,1160,-399
C4,-0.0099,0.0867,0.1058,-516,-288,195
C5,0.0443,-0.0502,0.1310,1408,-472,588
N6,-0.0113,-0.1452,0.0391,-340,-604,-1380
N7,0.0163,-0.2821,0.0687,-248,808,-5163
O8,0.0425,-0.3115,0.1777,574,-851,3643
O9,0.0121,-0.3586,-0.0307,-170,793,1305
C10,0.0103,-0.1097,-0.1049,628,94,1348
C11,-0.0466,0.0284,-0.1252,1222,582,-961
H12,-0.0442,0.4756,-0.1066,-38,337,-98
H13,0.0397,0.1551,0.1733,38,251,8
H14,-0.1182,0.0857,0.1282,198,234,-227
H15,0.1554,-0.0453,0.1223,-473,-134,-43
H16,0.0219,-0.0853,0.2304,-129,114,354
H17,0.1195,-0.1129,-0.1279,-713,75,104
H18,-0.0419,-0.1796,-0.1654,-311,-566,-401
H19,-0.1536,0.0306,-0.1128,-532,-77,136
H20,-0.0224,0.0591,-0.2299,-221,-88,835